Bonds broken and formed (calculated, gas phase, 298.15 K, bond dissociation enthalpies in kcal/mol, machine-learned potential, ±0.6 kcal/mol)

NC(=O)CCC(N)=O + methane (C) → acetamide (CC(N)=O) + CCC(N)=O; broken C-C in NC(=O)CCC(N)=O 90.0, C-H in methane (C) 104.7; formed C-C in acetamide (CC(N)=O) 87.7, C-H in CCC(N)=O 101.6; ΔH 194.7 - 189.3 = 5.4 kcal/mol

O=C(Br)CCC(=O)c1ccc(C(F)(F)F)cc1 + chloromethane (CCl) → methane (C) + O=C(Br)CC(Cl)C(=O)c1ccc(C(F)(F)F)cc1; broken H-C in O=C(Br)CCC(=O)c1ccc(C(F)(F)F)cc1 93.9, C-Cl in chloromethane (CCl) 83.6; formed H-C in methane (C) 104.7, C-Cl in O=C(Br)CC(Cl)C(=O)c1ccc(C(F)(F)F)cc1 74.4; ΔH 177.5 - 179.1 = -1.6 kcal/mol

O=C(CCC(=O)C(F)F)c1ccc(Cl)cc1 + hydrogen chloride (Cl) → O=C(CC(Cl)C(=O)c1ccc(Cl)cc1)C(F)F + hydrogen ([H][H]); broken C-H in O=C(CCC(=O)C(F)F)c1ccc(Cl)cc1 93.7, Cl-H in hydrogen chloride (Cl) 103.0; formed C-Cl in O=C(CC(Cl)C(=O)c1ccc(Cl)cc1)C(F)F 74.2, H-H in hydrogen ([H][H]) 104.1; ΔH 196.7 - 178.3 = 18.4 kcal/mol

O=C(CCO)CCC(=O)C(=O)O + bromine (BrBr) → O=C(O)Br + O=C(Br)CCC(=O)CCO; broken C-C in O=C(CCO)CCC(=O)C(=O)O 82.0, Br-Br in bromine (BrBr) 46.0; formed C-Br in O=C(O)Br 68.8, C-Br in O=C(Br)CCC(=O)CCO 70.2; ΔH 128.0 - 139.0 = -11.0 kcal/mol

O=C(CCO)CCC(=O)c1ccccc1 + hydrogen bromide (Br) → O=C(CCO)CCBr + benzaldehyde (O=Cc1ccccc1); broken C-C in O=C(CCO)CCC(=O)c1ccccc1 86.5, Br-H in hydrogen bromide (Br) 87.2; formed C-Br in O=C(CCO)CCBr 70.5, C-H in benzaldehyde (O=Cc1ccccc1) 90.9; ΔH 173.7 - 161.4 = 12.3 kcal/mol

O=C(O)C(=O)CCC(=O)c1ccc(Cl)cc1 + hydrogen chloride (Cl) → O=C(O)C(=O)CCl + CC(=O)c1ccc(Cl)cc1; broken C-C in O=C(O)C(=O)CCC(=O)c1ccc(Cl)cc1 78.6, Cl-H in hydrogen chloride (Cl) 103.0; formed C-Cl in O=C(O)C(=O)CCl 72.4, C-H in CC(=O)c1ccc(Cl)cc1 96.7; ΔH 181.6 - 169.1 = 12.5 kcal/mol